Heats of reaction (calculated, isolated molecules, 298.15 K, machine-learned potential, ±2 kJ/mol):

{"reaction": "CO[SiH2]CN + ClCl (chlorine) -> NC[SiH2]OCCl + Cl (hydrogen chloride)", "reaction_enthalpy_kj_per_mol": -134, "gibbs_energy_of_reaction_kj_per_mol": -129}
{"reaction": "CO[SiH2]CN + ClCl (chlorine) -> CO[SiH2]C(N)Cl + Cl (hydrogen chloride)", "reaction_enthalpy_kj_per_mol": -145, "gibbs_energy_of_reaction_kj_per_mol": -142}
{"reaction": "NCCCCCS + C (methane) -> CCCCN + CCS", "reaction_enthalpy_kj_per_mol": 11, "gibbs_energy_of_reaction_kj_per_mol": 3}
{"reaction": "NCCCCCS + ClCl (chlorine) -> NC(Cl)CCCCS + Cl (hydrogen chloride)", "reaction_enthalpy_kj_per_mol": -154, "gibbs_energy_of_reaction_kj_per_mol": -149}
{"reaction": "NCCCCCS + ClCl (chlorine) -> NCCCC(Cl)CS + Cl (hydrogen chloride)", "reaction_enthalpy_kj_per_mol": -134, "gibbs_energy_of_reaction_kj_per_mol": -129}
{"reaction": "NCCCCCS + C (methane) -> CCCN + CCCS", "reaction_enthalpy_kj_per_mol": 10, "gibbs_energy_of_reaction_kj_per_mol": 2}
{"reaction": "Cc1ccc(CN)nn1 + ClCl (chlorine) -> Cc1ccc(C(N)Cl)nn1 + Cl (hydrogen chloride)", "reaction_enthalpy_kj_per_mol": -143, "gibbs_energy_of_reaction_kj_per_mol": -139}
{"reaction": "Cc1ccc(CN)nn1 + O[N+](=O)[O-] (nitric acid) -> Cc1nnc(CN)cc1[N+](=O)[O-] + O (water)", "reaction_enthalpy_kj_per_mol": -106, "gibbs_energy_of_reaction_kj_per_mol": -97}
{"reaction": "Cc1ccc(CN)nn1 + ClCl (chlorine) -> NCc1ccc(CCl)nn1 + Cl (hydrogen chloride)", "reaction_enthalpy_kj_per_mol": -110, "gibbs_energy_of_reaction_kj_per_mol": -106}
{"reaction": "Cc1ccc(CN)nn1 + ClCl (chlorine) -> Cc1cc(Cl)c(CN)nn1 + Cl (hydrogen chloride)", "reaction_enthalpy_kj_per_mol": -120, "gibbs_energy_of_reaction_kj_per_mol": -119}
{"reaction": "CC(=O)CC(O)C(F)F + C (methane) -> CC=O (acetaldehyde) + CCC(O)C(F)F", "reaction_enthalpy_kj_per_mol": 44, "gibbs_energy_of_reaction_kj_per_mol": 35}
{"reaction": "CC(=O)CC(O)C(F)F -> CC(=O)C=CC(F)F + O (water)", "reaction_enthalpy_kj_per_mol": 57, "gibbs_energy_of_reaction_kj_per_mol": 9}
{"reaction": "CC(=O)CC(O)C(F)F + CN (methylamine) -> CN=C(C)CC(O)C(F)F + O (water)", "reaction_enthalpy_kj_per_mol": -5, "gibbs_energy_of_reaction_kj_per_mol": 0}
{"reaction": "CC(=O)CC(O)C(F)F + ClCl (chlorine) -> CC(=O)C(Cl)C(O)C(F)F + Cl (hydrogen chloride)", "reaction_enthalpy_kj_per_mol": -102, "gibbs_energy_of_reaction_kj_per_mol": -97}